Calculated bonds broken and formed (isolated molecules, 298.15 K, bond dissociation enthalpies in kcal/mol, ±0.6 kcal/mol):

N#Cc1ccc2cccc(C#N)c2c1 + N (ammonia) -> N#CN + N#Cc1ccc2ccccc2c1; broken C-C in N#Cc1ccc2cccc(C#N)c2c1 133.4, N-H in N (ammonia) 107.2; formed C-N in N#CN 116.9, C-H in N#Cc1ccc2ccccc2c1 113.5; ΔH 240.6 - 230.4 = 10.2 kcal/mol